## Geometry and vibrations (calculated, gas phase, Å, at the energy minimum)

### [O-]/[O+]=C/[C@H]1CO1, C3H4O3

Frequencies (harmonic, cm-1): 103, 200, 208, 421, 434, 526, 837, 870, 879, 945, 957, 1093, 1161, 1166, 1197, 1261, 1307, 1370, 1512, 1535, 3118, 3178, 3188, 3219
Zero-point energy: 184 kJ/mol
Entropy at 298.15 K (vibrations below 60 cm^-1 counted as 60): 320.4 J/(mol K)
Rotational constants (GHz): 16.718, 1.736, 1.717

10
[O-]/[O+]=C/[C@H]1CO1
O 2.7335 1.6511 -0.0400
O 1.4471 1.4394 0.3157
C 0.9324 0.3167 0.0330
C -0.4657 0.1058 0.3990
C -1.2893 -0.8162 -0.3933
O -0.7586 -1.2167 0.8641
H 1.5533 -0.4262 -0.4530
H -0.9384 0.9127 0.9433
H -2.3590 -0.6571 -0.4151
H -0.8554 -1.3095 -1.2537

### [O-]/[O+]=C\[C@H]1CO1, C3H4O3

Frequencies (harmonic, cm-1): 72, 232, 247, 379, 530, 660, 786, 860, 879, 904, 955, 1079, 1156, 1161, 1177, 1245, 1294, 1372, 1525, 1541, 3123, 3181, 3212, 3226
Zero-point energy: 184 kJ/mol
Entropy at 298.15 K (vibrations below 60 cm^-1 counted as 60): 319.8 J/(mol K)
Rotational constants (GHz): 10.509, 2.264, 2.068

10
[O-]/[O+]=C\[C@H]1CO1
O 2.1947 -1.1203 0.3634
O 1.1478 -1.3057 1.2123
C 0.1380 -0.5639 1.0306
C 0.1337 0.4895 0.0217
C -0.8438 0.4385 -1.0769
O -1.0423 1.2969 0.0390
H -0.6957 -0.7553 1.6919
H 1.0815 0.9865 -0.1359
H -1.5268 -0.3981 -1.1418
H -0.5871 0.9319 -2.0042